Enthalpies of isomers (calculated, gas phase, 298.15 K)

C7H14N2O2S (±0.2 kcal/mol):

isomer: enthalpy above the lowest of these (kcal/mol)
C=CC[C@H](N)C(=O)NC[S@](C)=O: 1.0
C=CC[C@H](N)C(=O)NC[S@@](C)=O: 0.0

C8H15NO3S (±0.2 kcal/mol):

CS(=O)(=O)[C@H]1CCC(=O)[C@H](CN)C1: 0.2
CS(=O)(=O)[C@H]1CCC(=O)[C@@H](CN)C1: 0.0

C7H12O4S (±0.5 kcal/mol):

C[S@](=O)/C=C/C(=O)OCCCO: 10.4
C=C(C)[C@H](O)C(=O)CS(C)(=O)=O: 1.9
COC(=O)[C@H](CC=O)C[S@](C)=O: 0.0

C5H9NO6S (±0.6 kcal/mol):

CC(=O)O[C@H](C[N+](=O)[O-])S(C)(=O)=O: 80.0
CS(=O)(=O)COC(=O)[C@H](O)C(N)=O: 10.3
CS(=O)(=O)[C@H](O)C(=O)OCC(N)=O: 9.4
CS(=O)(=O)[C@H](N)C(=O)OCC(=O)O: 9.3
COC(=O)CNS(=O)(=O)CC(=O)O: 7.3
CC(=O)OCNS(=O)(=O)CC(=O)O: 0.0

C7H15FOSSi (±0.2 kcal/mol):

C[Si](C)(C)[C@H]1CCS[C@@H](F)O1: 2.5
C[Si](C)(C)[C@H]1CCS[C@H](F)O1: 0.0

C7H9NO2 (±0.2 kcal/mol):

N#C[C@H]1CC[C@@H](C(=O)O)C1: 0.5
N#C[C@H]1CC[C@H](C(=O)O)C1: 0.0